Enthalpies of homolysis (calculated, gas phase, 298.15 K, machine-learned potential, ±1.9 kJ/mol):

NC1=CC2CCC1C2

bond: radicals formed | enthalpy of homolysis (kJ/mol)
N-H: [NH]C1=CC2CCC1C2 + hydrogen atom ([H]) | 350.2
C-H: NC1=CC2[CH]CC1C2 + hydrogen atom ([H]) | 415.0
C-H: NC1=CC2C[CH]C1C2 + hydrogen atom ([H]) | 415.5
C-H: NC1=CC2[CH]C1CC2 + hydrogen atom ([H]) | 435.5
C-N: amino radical ([NH2]) + [C]1=CC2CCC1C2 | 443.1
C-H: NC1=C[C]2CCC1C2 + hydrogen atom ([H]) | 449.2
C-H: NC1=CC2CC[C]1C2 + hydrogen atom ([H]) | 450.4
C-H: NC1=[C]C2CCC1C2 + hydrogen atom ([H]) | 482.2

OC1=CC2CCC1C2

O-H: [O]C1=CC2CCC1C2 + hydrogen atom ([H]) | 323.7
C-H: OC1=CC2[CH]CC1C2 + hydrogen atom ([H]) | 416.2
C-H: OC1=CC2C[CH]C1C2 + hydrogen atom ([H]) | 416.7
C-H: OC1=CC2[CH]C1CC2 + hydrogen atom ([H]) | 437.3
C-H: OC1=C[C]2CCC1C2 + hydrogen atom ([H]) | 450.1
C-H: OC1=CC2CC[C]1C2 + hydrogen atom ([H]) | 453.9
C-O: hydroxyl radical ([OH]) + [C]1=CC2CCC1C2 | 473.7
C-H: OC1=[C]C2CCC1C2 + hydrogen atom ([H]) | 483.2

OCC1=CC2CCC1C2

C-O: hydroxyl radical ([OH]) + [CH2]C1=CC2CCC1C2 | 325.7
C-H: O[CH]C1=CC2CCC1C2 + hydrogen atom ([H]) | 332.1
C-H: OCC1=CC2C[CH]C1C2 + hydrogen atom ([H]) | 414.9
C-H: OCC1=CC2[CH]CC1C2 + hydrogen atom ([H]) | 417.3
C-C: [CH2]O + [C]1=CC2CCC1C2 | 428.1
C-H: OCC1=CC2[CH]C1CC2 + hydrogen atom ([H]) | 438.8
O-H: [O]CC1=CC2CCC1C2 + hydrogen atom ([H]) | 442.4
C-H: OCC1=C[C]2CCC1C2 + hydrogen atom ([H]) | 453.1
C-H: OCC1=CC2CC[C]1C2 + hydrogen atom ([H]) | 454.6
C-H: OCC1=[C]C2CCC1C2 + hydrogen atom ([H]) | 477.1

C=CC1C2CCCC12

C-H: C=C[C]1C2CCCC12 + hydrogen atom ([H]) | 391.9
C-H: C=CC1C2[CH]CCC21 + hydrogen atom ([H]) | 401.0
C-H: C=CC1C2C[CH]CC12 + hydrogen atom ([H]) | 407.1
C-H: C=[C]C1C2CCCC12 + hydrogen atom ([H]) | 443.4
C-C: vinyl radical ([CH]=C) + [CH]1C2CCCC12 | 451.6
C-H: C=CC1[C]2CCCC21 + hydrogen atom ([H]) | 461.3
C-H: [CH]=CC1C2CCCC12 + hydrogen atom ([H]) | 463.8